## Calculated conformers (isolated molecules, atoms numbered as in the SMILES, hydrogens last, from a machine-learned potential, ±0.1 kcal/mol)

### NCCC(=O)Nc1ccccc1

| conformer | shape | ΔE (kcal/mol) |
| --- | --- | --- |
| 1 | H13-N1-C2-C3 -69°; N1-C2-C3-C4 -71°; C2-C3-C4-O5 -143°; C3-C4-N6-C7 180°; C4-N6-C7-C8 2°; hydrogen bond N6-H···N1 1.98 Å | 0.00 |
| 2 | H13-N1-C2-C3 -169°; N1-C2-C3-C4 -65°; C2-C3-C4-O5 -11°; C3-C4-N6-C7 179°; C4-N6-C7-C8 2° | 1.83 |
| 3 | H13-N1-C2-C3 -153°; N1-C2-C3-C4 -64°; C2-C3-C4-O5 -101°; C3-C4-N6-C7 -176°; C4-N6-C7-C8 -9° | 2.14 |
| 4 | H13-N1-C2-C3 61°; N1-C2-C3-C4 -63°; C2-C3-C4-O5 -14°; C3-C4-N6-C7 178°; C4-N6-C7-C8 0° | 2.64 |
| 5 | H13-N1-C2-C3 -173°; N1-C2-C3-C4 179°; C2-C3-C4-O5 6°; C3-C4-N6-C7 -179°; C4-N6-C7-C8 -1° | 3.86 |

### Cc1snnc1S(=O)(=O)[C@H]1CNCNc2oc(C(N)=O)nc21

| conformer | shape | ΔE (kcal/mol) |
| --- | --- | --- |
| 1 | N5-C6-S7-O8 -162°; C6-S7-C10-C11 -159°; O16-C17-C18-N19 0°; C17-C18-N19-H33 171°; hydrogen bond N12-H···O9 2.18 Å | 0.00 |
| 2 | N5-C6-S7-O8 -151°; C6-S7-C10-C11 -67°; O16-C17-C18-N19 -180°; C17-C18-N19-H33 -177° | 0.61 |
| 3 | N5-C6-S7-O8 180°; C6-S7-C10-C11 164°; O16-C17-C18-N19 177°; C17-C18-N19-H33 9° | 1.62 |
| 4 | N5-C6-S7-O8 -52°; C6-S7-C10-C11 -86°; O16-C17-C18-N19 -180°; C17-C18-N19-H33 170° | 1.96 |

### CC(=O)/C=C/c1ccc(C)cc1

| conformer | shape | ΔE (kcal/mol) |
| --- | --- | --- |
| 1 | C1-C2-C4-C5 0°; C4-C5-C6-C7 179° | 0.00 |
| 2 | C1-C2-C4-C5 -178°; C4-C5-C6-C7 -179° | 0.34 |
| 3 | C1-C2-C4-C5 179°; C4-C5-C6-C7 -5° | 0.40 |